Enthalpies of homolysis (calculated, gas phase, 298.15 K, some bonds left out, machine-learned potential, ±0.5 kcal/mol):

COC=NCC(F)F:

bond	radicals formed	enthalpy of homolysis (kcal/mol)
C-O	methyl radical, [CH3] + [O]C=NCC(F)F	77.4
C-N	COC=[N] + [CH2]C(F)F	84.5
C-C	[CH2]N=COC + F[CH]F	86.0
C-H	COC=N[CH]C(F)F + hydrogen atom, [H]	92.6
C-O	methoxy radical, C[O] + [CH]=NCC(F)F	99.4
C-H	[CH2]OC=NCC(F)F + hydrogen atom, [H]	99.6
C-H	COC=NC[C](F)F + hydrogen atom, [H]	102.7
C-H	CO[C]=NCC(F)F + hydrogen atom, [H]	103.5
C-F	COC=NC[CH]F + fluorine atom, [F]	121.9

C=CC(N)SC=CC(F)F:

bond	radicals formed	enthalpy of homolysis (kcal/mol)
C-S	C=C[CH]N + FC(F)C=C[S]	49.9
C-N	C=C[CH]SC=CC(F)F + amino radical, [NH2]	71.8
C-H	C=C[C](N)SC=CC(F)F + hydrogen atom, [H]	76.9
C-S	C=CC(N)[S] + [CH]=CC(F)F	87.4
C-H	C=CC(N)SC=C[C](F)F + hydrogen atom, [H]	88.0
C-C	vinyl radical, [CH]=C + N[CH]SC=CC(F)F	91.8
N-H	C=CC([NH])SC=CC(F)F + hydrogen atom, [H]	100.9
C-F	C=CC(N)SC=C[CH]F + fluorine atom, [F]	102.2
C-H	C=CC(N)S[C]=CC(F)F + hydrogen atom, [H]	102.3
C-C	[CH]=CSC(N)C=C + F[CH]F	104.3
C-H	C=[C]C(N)SC=CC(F)F + hydrogen atom, [H]	109.4
C-H	C=CC(N)SC=[C]C(F)F + hydrogen atom, [H]	111.7
C-H	[CH]=CC(N)SC=CC(F)F + hydrogen atom, [H]	111.7

C#CCC(=O)CS:

bond	radicals formed	enthalpy of homolysis (kcal/mol)
C-S	C#CCC([CH2])=O + sulfanyl radical, [SH]	67.9
C-C	C#C[CH2] + O=[C]CS	71.9
C-C	C#CC[C]=O + [CH2]S	78.2
C-H	C#CCC(=O)[CH]S + hydrogen atom, [H]	80.9
C-H	C#C[CH]C(=O)CS + hydrogen atom, [H]	84.4
S-H	C#CCC(=O)C[S] + hydrogen atom, [H]	87.3
C-C	[C]#C + [CH2]C(=O)CS	118.0
C-H	[C]#CCC(=O)CS + hydrogen atom, [H]	133.7

NC1CCSC(F)C1N:

bond	radicals formed	enthalpy of homolysis (kcal/mol)
C-N	NC1[CH]C(F)SCC1 + amino radical, [NH2]	88.0
C-N	amino radical, [NH2] + NC1[CH]CCSC1F	88.1
C-H	N[C]1CCSC(F)C1N + hydrogen atom, [H]	90.6
C-H	N[C]1C(N)CCSC1F + hydrogen atom, [H]	94.6
C-H	NC1C[CH]SC(F)C1N + hydrogen atom, [H]	94.7
C-H	NC1CCS[C](F)C1N + hydrogen atom, [H]	96.6
C-H	NC1[CH]CSC(F)C1N + hydrogen atom, [H]	99.4
N-H	[NH]C1CCSC(F)C1N + hydrogen atom, [H]	100.6
N-H	[NH]C1C(N)CCSC1F + hydrogen atom, [H]	102.3
C-F	NC1[CH]SCCC1N + fluorine atom, [F]	107.6

Cc1ccc(NCC2(C(=O)Nc3cnccn3)CSC2)c(N)c1:

bond	radicals formed	enthalpy of homolysis (kcal/mol)
C-N	Cc1ccc([NH])c(N)c1 + [CH2]C1(C(=O)Nc2cnccn2)CSC1	68.2
C-C	[CH2]Nc1ccc(C)cc1N + O=C(Nc1cnccn1)[C]1CSC1	76.8
N-H	Cc1ccc([N]CC2(C(=O)Nc3cnccn3)CSC2)c(N)c1 + hydrogen atom, [H]	78.5
N-H	Cc1ccc(NCC2(C(=O)Nc3cnccn3)CSC2)c([NH])c1 + hydrogen atom, [H]	84.1
C-N	Cc1ccc(NCC2([C]=O)CSC2)c(N)c1 + [NH]c1cnccn1	88.5
C-C	Cc1ccc(NC[C]2CSC2)c(N)c1 + O=[C]Nc1cnccn1	88.9
C-H	[CH2]c1ccc(NCC2(C(=O)Nc3cnccn3)CSC2)c(N)c1 + hydrogen atom, [H]	89.6
C-H	Cc1ccc(N[CH]C2(C(=O)Nc3cnccn3)CSC2)c(N)c1 + hydrogen atom, [H]	90.4
C-H	Cc1ccc(NCC2(C(=O)Nc3cnccn3)[CH]SC2)c(N)c1 + hydrogen atom, [H]	93.2
C-N	Cc1cc[c]c(N)c1 + [NH]CC1(C(=O)Nc2cnccn2)CSC1	100.3
N-H	Cc1ccc(NCC2(C(=O)[N]c3cnccn3)CSC2)c(N)c1 + hydrogen atom, [H]	100.6
C-C	methyl radical, [CH3] + Nc1c[c]ccc1NCC1(C(=O)Nc2cnccn2)CSC1	103.2
C-N	Cc1c[c]c(NCC2(C(=O)Nc3cnccn3)CSC2)cc1 + amino radical, [NH2]	103.6
C-H	Cc1ccc(NCC2(C(=O)Nc3cnc[c]n3)CSC2)c(N)c1 + hydrogen atom, [H]	107.9
C-H	Cc1ccc(NCC2(C(=O)Nc3[c]nccn3)CSC2)c(N)c1 + hydrogen atom, [H]	108.4
C-H	Cc1ccc(NCC2(C(=O)Nc3cn[c]cn3)CSC2)c(N)c1 + hydrogen atom, [H]	108.7
C-N	Cc1ccc(NCC2(C([NH])=O)CSC2)c(N)c1 + [c]1cnccn1	112.3
C-H	Cc1[c]c(N)c(NCC2(C(=O)Nc3cnccn3)CSC2)cc1 + hydrogen atom, [H]	112.9
C-H	Cc1c[c]c(NCC2(C(=O)Nc3cnccn3)CSC2)c(N)c1 + hydrogen atom, [H]	113.1
C-H	Cc1[c]cc(NCC2(C(=O)Nc3cnccn3)CSC2)c(N)c1 + hydrogen atom, [H]	113.3

Cc1ccc2cccc(C)c2c1:

bond	radicals formed	enthalpy of homolysis (kcal/mol)
C-H	[CH2]c1ccc2cccc(C)c2c1 + hydrogen atom, [H]	88.7
C-H	[CH2]c1cccc2ccc(C)cc12 + hydrogen atom, [H]	88.8
C-C	methyl radical, [CH3] + Cc1cccc2cc[c]cc12	103.5
C-C	Cc1ccc2ccc[c]c2c1 + methyl radical, [CH3]	103.5
C-H	Cc1[c]c2c(C)cccc2cc1 + hydrogen atom, [H]	112.2
C-H	Cc1ccc2cc[c]c(C)c2c1 + hydrogen atom, [H]	112.5
C-H	Cc1[c]cc2cccc(C)c2c1 + hydrogen atom, [H]	112.6
C-H	Cc1ccc2c[c]cc(C)c2c1 + hydrogen atom, [H]	112.7
C-H	Cc1c[c]c2cccc(C)c2c1 + hydrogen atom, [H]	112.8
C-H	Cc1ccc2[c]ccc(C)c2c1 + hydrogen atom, [H]	113.2

CS(=O)C1CC1=O:

bond	radicals formed	enthalpy of homolysis (kcal/mol)
C-S	methyl radical, [CH3] + O=[S]C1CC1=O	54.5
C-H	[CH2]S(=O)C1CC1=O + hydrogen atom, [H]	102.8

C#CCP(CNC(=O)Nc1ccco1)c1sc(S)nc1SCC#N:

bond	radicals formed	enthalpy of homolysis (kcal/mol)
C-P	C#C[CH2] + N#CCSc1nc(S)sc1[P]CNC(=O)Nc1ccco1	59.0
C-S	C#CCP(CNC(=O)Nc1ccco1)c1sc(S)nc1[S] + [CH2]C#N	62.0
C-P	C#CC[P]c1sc(S)nc1SCC#N + [CH2]NC(=O)Nc1ccco1	67.5
C-N	C#CCP(CN[C]=O)c1sc(S)nc1SCC#N + [NH]c1ccco1	74.8
S-H	C#CCP(CNC(=O)Nc1ccco1)c1sc([S])nc1SCC#N + hydrogen atom, [H]	81.1
N-H	C#CCP(CNC(=O)[N]c1ccco1)c1sc(S)nc1SCC#N + hydrogen atom, [H]	85.1
C-H	C#C[CH]P(CNC(=O)Nc1ccco1)c1sc(S)nc1SCC#N + hydrogen atom, [H]	86.0
C-H	C#CCP(CNC(=O)Nc1ccco1)c1sc(S)nc1S[CH]C#N + hydrogen atom, [H]	87.1
C-N	C#CCP([CH2])c1sc(S)nc1SCC#N + [NH]C(=O)Nc1ccco1	88.2
C-S	C#CCP(CNC(=O)Nc1ccco1)c1s[c]nc1SCC#N + sulfanyl radical, [SH]	88.8
C-H	C#CCP([CH]NC(=O)Nc1ccco1)c1sc(S)nc1SCC#N + hydrogen atom, [H]	90.8
C-S	C#CCP(CNC(=O)Nc1ccco1)c1[c]nc(S)s1 + N#CC[S]	95.0
C-N	C#CCP(C[NH])c1sc(S)nc1SCC#N + O=[C]Nc1ccco1	100.0
N-H	C#CCP(C[N]C(=O)Nc1ccco1)c1sc(S)nc1SCC#N + hydrogen atom, [H]	101.8
C-P	C#CC[P]CNC(=O)Nc1ccco1 + N#CCSc1[c]sc(S)n1	103.1
C-C	[C]#C + [CH2]P(CNC(=O)Nc1ccco1)c1sc(S)nc1SCC#N	118.2
C-N	C#CCP(CNC([NH])=O)c1sc(S)nc1SCC#N + [c]1ccco1	119.2
C-C	C#CCP(CNC(=O)Nc1ccco1)c1sc(S)nc1S[CH2] + [C]#N	119.2
C-H	C#CCP(CNC(=O)Nc1c[c]co1)c1sc(S)nc1SCC#N + hydrogen atom, [H]	119.6
C-H	C#CCP(CNC(=O)Nc1cc[c]o1)c1sc(S)nc1SCC#N + hydrogen atom, [H]	120.9
C-H	C#CCP(CNC(=O)Nc1[c]cco1)c1sc(S)nc1SCC#N + hydrogen atom, [H]	121.5
C-H	[C]#CCP(CNC(=O)Nc1ccco1)c1sc(S)nc1SCC#N + hydrogen atom, [H]	132.3